Geometry of CC(=O)[C@]1(C#N)CCC[C@H]2C[C@@H](OC(C)C)C[C@@H]21, C15H23NO2 (computed, isolated molecules, Å, at the energy minimum)

Rotational constants (GHz): 0.650, 0.274, 0.242

41
CC(=O)[C@]1(C#N)CCC[C@H]2C[C@@H](OC(C)C)C[C@@H]21 C15H23NO2
C 2.6486 0.2883 2.7250
C 2.2649 -0.8571 1.8288
O 3.0913 -1.4836 1.2056
C 0.7714 -1.2124 1.6942
C 0.0250 -0.6398 2.8234
N -0.5797 -0.1925 3.7028
C 0.5249 -2.7446 1.6857
C 0.9323 -3.4551 0.3943
C 0.3288 -2.7967 -0.8450
C 0.7014 -1.3267 -0.8635
C 0.1100 -0.4621 -1.9820
C -0.0877 0.9459 -1.3805
O -1.4815 1.2138 -1.3881
C -1.8213 2.5850 -1.1959
C -1.7376 3.3422 -2.5100
C -3.2205 2.6060 -0.6203
C 0.4440 0.8483 0.0613
C 0.1965 -0.6180 0.3890
H 2.0338 1.1644 2.5213
H 3.7005 0.5140 2.5814
H 2.4654 0.0138 3.7645
H 1.0344 -3.1897 2.5413
H -0.5469 -2.8851 1.8452
H 2.0168 -3.4586 0.3069
H 0.6059 -4.4935 0.4671
H 0.6795 -3.3021 -1.7462
H -0.7626 -2.8861 -0.8282
H 1.7925 -1.2455 -0.8825
H 0.7379 -0.4472 -2.8710
H -0.8741 -0.8327 -2.2718
H 0.4396 1.7146 -1.9503
H -1.1271 3.0301 -0.4739
H -1.9912 4.3917 -2.3614
H -0.7370 3.2954 -2.9376
H -2.4379 2.9114 -3.2248
H -3.2497 2.0865 0.3356
H -3.5608 3.6306 -0.4756
H -3.9045 2.1066 -1.3059
H 1.5170 1.0617 0.0693
H -0.0541 1.5481 0.7319
H -0.8881 -0.7693 0.4397